# Isomers (calculated, gas phase, 298.15 K, machine-learned potential, ±0.3 kcal/mol)

## C17H26N2O4S

isomer,ΔH relative to the lowest isomer listed (kcal/mol)
C[C@@H]1CCC[C@@](O)([C@@H](CC(N)=O)C(=O)[C@@]2(C#N)CCC[C@H](O)C2)S1,6.9
C[C@@H]1CCC[C@@](O)([C@H](CC(N)=O)C(=O)[C@@]2(C#N)CCC[C@@H](O)C2)S1,2.6
C[C@@H]1CCC[C@](O)([C@@H](CC(N)=O)C(=O)[C@@]2(C#N)CCC[C@H](O)C2)S1,0.0

## CH7ClOSi2

isomer,ΔH relative to the lowest isomer listed (kcal/mol)
[SiH3][SiH2]OCCl,34.5
[SiH3]CO[SiH2]Cl,0.0